Electron affinities of radicals, calculated (gas phase, 298.15 K, ±0.5 kcal/mol)

radical	anion	electron affinity (kcal/mol)
[C]#CC(C=O)C=CO	[C-]#CC(C=O)C=CO	90.4
C#C[C](C=O)C=CO	C#C[C-](C=O)C=CO	52.2
C#CC(C=O)C=C[O]	C#CC(C=O)C=C[O-]	58.3
[C]#CC=CCC=O	[C-]#CC=CCC=O	75.6
C#CC=C[CH]C=O	C#CC=C[CH-]C=O	50.4
[C]#CCC(C=C)C=O	[C-]#CCC(C=C)C=O	75.2
C#CC[C](C=C)C=O	C#CC[C-](C=C)C=O	47.9
C=C[C](Br)C=O	C=C[C-](Br)C=O	51.8
C=C[C](C#CC)C=O	C=C[C-](C#CC)C=O	47.2